**Enthalpies of isomers, calculated (gas phase, 298.15 K)**

C14H11F (±0.011 eV):

isomer: ΔH relative to the lowest isomer listed (eV)
Fc1ccc([C@@H]2C=CC3=CC=C[C@H]32)cc1: 0.000
Fc1ccc([C@@H]2C=CC3=CC=C[C@@H]32)cc1: 0.014

C13H11NO3 (±0.012 eV):

O=C1OC[C@@H](c2ccco2)[C@@H]1c1ccncc1: 0.000
O=C1OC[C@@H](c2ccco2)[C@H]1c1ccncc1: 0.069

C10H18O3 (±0.02 eV):

CC(=O)C[C@@H](OC(C)=O)C(C)(C)C: 0.000
CC(=O)C[C@@H](O)C(=O)CC(C)(C)C: 0.487
CC(C)(C)COC(=O)OCC1CC1: 1.007
CC(C)COC(=O)OCC1CCC1: 1.035
CC(=O)O[C@@H](CCCO)C1CCC1: 1.153
CO[C@@]1(C)C[C@@H]2OCC[C@H]2C[C@H]1O: 1.257
CC(=O)O[C@@H](C[C@@H]1CO1)C(C)(C)C: 1.259
CCO[C@@H]1CC[C@@H](C=O)[C@H](OC)C1: 1.598